## Enthalpies of isomers (calculated, isolated molecules, 298.15 K, ±0.009 eV)

### C11H17N

isomer                      ΔH relative to the lowest isomer listed (eV)
C=C/C=C/N[C@@H](C=C)C1CCC1  0.000
C=C/C=C\N[C@@H](C=C)C1CCC1  0.032

### C11H20

isomer                        ΔH relative to the lowest isomer listed (eV)
CC(C)(C)[C@@]12CCCC[C@@H]1C2  0.000
CC(C)(C)[C@@]12CCCC[C@H]1C2   1.690